Bond strengths, computed (isolated molecules, 298.15 K, some bonds left out, machine-learned potential, ±0.02 eV):

CC(=O)NCCc1cccc(C(C)C)c1:

| bond | radicals formed | bond dissociation enthalpy (eV) |
| --- | --- | --- |
| C-C | methyl radical, [CH3] + CC(C)c1cccc(CCN[C]=O)c1 | 3.846 |
| C-N | acetyl radical, C[C]=O + CC(C)c1cccc(CC[NH])c1 | 4.251 |
| C-N | CC([NH])=O + [CH2]Cc1cccc(C(C)C)c1 | 4.249 |
| C-C | [CH2]NC(C)=O + [CH2]c1cccc(C(C)C)c1 | 3.167 |
| C-C | [CH2]CNC(C)=O + CC(C)c1c[c]ccc1 | 4.554 |
| C-C | CC(=O)NCCc1c[c]ccc1 + isopropyl radical, C[CH]C | 4.386 |
| C-C | C[CH]c1cccc(CCNC(C)=O)c1 + methyl radical, [CH3] | 3.329 |
| C-H | [CH2]C(=O)NCCc1cccc(C(C)C)c1 + hydrogen atom, [H] | 4.265 |
| N-H | CC(=O)[N]CCc1cccc(C(C)C)c1 + hydrogen atom, [H] | 4.637 |
| C-H | CC(=O)N[CH]Cc1cccc(C(C)C)c1 + hydrogen atom, [H] | 4.066 |
| C-H | CC(=O)NC[CH]c1cccc(C(C)C)c1 + hydrogen atom, [H] | 3.894 |
| C-H | CC(=O)NCCc1[c]ccc(C(C)C)c1 + hydrogen atom, [H] | 4.887 |
| C-H | CC(=O)NCCc1c[c]cc(C(C)C)c1 + hydrogen atom, [H] | 4.872 |
| C-H | CC(=O)NCCc1cc[c]c(C(C)C)c1 + hydrogen atom, [H] | 4.890 |
| C-H | C[C](C)c1cccc(CCNC(C)=O)c1 + hydrogen atom, [H] | 3.777 |
| C-H | [CH2]C(C)c1cccc(CCNC(C)=O)c1 + hydrogen atom, [H] | 4.409 |
| C-H | CC(=O)NCCc1[c]c(C(C)C)ccc1 + hydrogen atom, [H] | 4.852 |

CSc1cncc(C#N)c1:

| bond | radicals formed | bond dissociation enthalpy (eV) |
| --- | --- | --- |
| C-S | methyl radical, [CH3] + N#Cc1cncc([S])c1 | 3.014 |
| C-S | C[S] + N#Cc1c[c]cnc1 | 3.781 |
| C-C | CSc1c[c]cnc1 + [C]#N | 5.751 |
| C-H | [CH2]Sc1cncc(C#N)c1 + hydrogen atom, [H] | 4.112 |
| C-H | CSc1[c]ncc(C#N)c1 + hydrogen atom, [H] | 4.642 |
| C-H | CSc1cn[c]c(C#N)c1 + hydrogen atom, [H] | 4.748 |
| C-H | CSc1[c]c(C#N)cnc1 + hydrogen atom, [H] | 4.920 |

Nc1c[nH]c(CO)n1:

| bond | radicals formed | bond dissociation enthalpy (eV) |
| --- | --- | --- |
| C-N | amino radical, [NH2] + OCc1n[c]c[nH]1 | 4.695 |
| C-C | Nc1c[nH][c]n1 + [CH2]O | 4.615 |
| C-O | [CH2]c1nc(N)c[nH]1 + hydroxyl radical, [OH] | 3.454 |
| N-H | [NH]c1c[nH]c(CO)n1 + hydrogen atom, [H] | 3.721 |
| C-H | Nc1[c][nH]c(CO)n1 + hydrogen atom, [H] | 4.861 |
| N-H | NC1=C[N]C(CO)=N1 + hydrogen atom, [H] | 3.470 |
| C-H | Nc1c[nH]c([CH]O)n1 + hydrogen atom, [H] | 3.517 |
| O-H | Nc1c[nH]c(C[O])n1 + hydrogen atom, [H] | 4.539 |

CON1CCC(C(N)=O)CC1:

| bond | radicals formed | bond dissociation enthalpy (eV) |
| --- | --- | --- |
| C-O | methyl radical, [CH3] + NC(=O)C1CCN([O])CC1 | 2.364 |
| N-O | methoxy radical, C[O] + NC(=O)C1CC[N]CC1 | 2.430 |
| C-C | CON1CC[CH]CC1 + N[C]=O | 3.741 |
| C-N | CON1CCC([C]=O)CC1 + amino radical, [NH2] | 4.268 |
| C-H | [CH2]ON1CCC(C(N)=O)CC1 + hydrogen atom, [H] | 4.187 |
| C-H | CON1[CH]CC(C(N)=O)CC1 + hydrogen atom, [H] | 4.114 |
| C-H | CON1C[CH]C(C(N)=O)CC1 + hydrogen atom, [H] | 4.394 |
| C-H | CON1CC[C](C(N)=O)CC1 + hydrogen atom, [H] | 4.015 |
| N-H | CON1CCC(C([NH])=O)CC1 + hydrogen atom, [H] | 4.848 |

C=Cc1csc(C(=O)O)n1:

| bond | radicals formed | bond dissociation enthalpy (eV) |
| --- | --- | --- |
| C-C | vinyl radical, [CH]=C + O=C(O)c1n[c]cs1 | 5.226 |
| C-C | C=Cc1cs[c]n1 + O=[C]O | 4.500 |
| C-O | C=Cc1csc([C]=O)n1 + hydroxyl radical, [OH] | 4.781 |
| C-H | [CH]=Cc1csc(C(=O)O)n1 + hydrogen atom, [H] | 4.890 |
| C-H | C=[C]c1csc(C(=O)O)n1 + hydrogen atom, [H] | 4.649 |
| C-H | C=Cc1[c]sc(C(=O)O)n1 + hydrogen atom, [H] | 5.155 |
| O-H | C=Cc1csc(C([O])=O)n1 + hydrogen atom, [H] | 4.879 |

CS(=O)(=O)C(=O)CCC(=O)C(=O)O:

| bond | radicals formed | bond dissociation enthalpy (eV) |
| --- | --- | --- |
| C-S | methyl radical, [CH3] + O=C(O)C(=O)CCC(=O)[S](=O)=O | 3.009 |
| C-S | C[S](=O)=O + O=[C]CCC(=O)C(=O)O | 2.587 |
| C-C | [CH2]C(=O)S(C)(=O)=O + [CH2]C(=O)C(=O)O | 3.353 |
| C-C | [CH2]CC(=O)S(C)(=O)=O + O=[C]C(=O)O | 3.822 |
| C-C | CS(=O)(=O)C(=O)CC[C]=O + O=[C]O | 3.547 |
| C-O | CS(=O)(=O)C(=O)CCC(=O)[C]=O + hydroxyl radical, [OH] | 4.695 |
| C-H | [CH2]S(=O)(=O)C(=O)CCC(=O)C(=O)O + hydrogen atom, [H] | 4.564 |
| C-H | CS(=O)(=O)C(=O)[CH]CC(=O)C(=O)O + hydrogen atom, [H] | 4.057 |
| C-H | CS(=O)(=O)C(=O)C[CH]C(=O)C(=O)O + hydrogen atom, [H] | 4.024 |

O=C(CF)c1cccc(F)c1:

| bond | radicals formed | bond dissociation enthalpy (eV) |
| --- | --- | --- |
| C-C | O=[C]c1cccc(F)c1 + [CH2]F | 3.547 |
| C-F | [CH2]C(=O)c1cccc(F)c1 + fluorine atom, [F] | 4.437 |
| C-C | O=[C]CF + Fc1c[c]ccc1 | 4.211 |
| C-F | O=C(CF)c1c[c]ccc1 + fluorine atom, [F] | 5.467 |
| C-H | O=C([CH]F)c1cccc(F)c1 + hydrogen atom, [H] | 3.930 |
| C-H | O=C(CF)c1[c]ccc(F)c1 + hydrogen atom, [H] | 4.886 |
| C-H | O=C(CF)c1c[c]cc(F)c1 + hydrogen atom, [H] | 4.909 |
| C-H | O=C(CF)c1cc[c]c(F)c1 + hydrogen atom, [H] | 5.004 |
| C-H | O=C(CF)c1[c]c(F)ccc1 + hydrogen atom, [H] | 4.959 |

C=CC(CC#N)OC#N:

| bond | radicals formed | bond dissociation enthalpy (eV) |
| --- | --- | --- |
| C-C | vinyl radical, [CH]=C + N#CC[CH]OC#N | 4.483 |
| C-C | C=C[CH]OC#N + [CH2]C#N | 2.955 |
| C-C | [CH2]C(C=C)OC#N + [C]#N | 5.155 |
| C-O | C=C[CH]CC#N + N#C[O] | 2.248 |
| C-O | C=CC([O])CC#N + [C]#N | 4.738 |
| C-H | [CH]=CC(CC#N)OC#N + hydrogen atom, [H] | 4.887 |
| C-H | C=[C]C(CC#N)OC#N + hydrogen atom, [H] | 4.812 |
| C-H | C=C[C](CC#N)OC#N + hydrogen atom, [H] | 3.794 |
| C-H | C=CC([CH]C#N)OC#N + hydrogen atom, [H] | 4.143 |